**Conformers of CN[C@H](N[C@H]1CCO[C@@H](C(N)=O)C1)n1cccn1, calculated (gas phase, atoms numbered as in the SMILES, hydrogens last, ±0.1 kcal/mol)**

conformer: shape | ΔE (kcal/mol)
- 1: C1-N2-C3-N4 179°; N2-C3-N4-C5 168°; C3-N4-C5-C6 167°; O8-C9-C10-N11 0°; C9-C10-N11-H31 -2°; N4 on C5 equatorial; C10 on C9 equatorial | 0.00
- 2: C1-N2-C3-N4 -159°; N2-C3-N4-C5 177°; C3-N4-C5-C6 97°; O8-C9-C10-N11 -25°; C9-C10-N11-H31 6°; N4 on C5 axial; C10 on C9 axial; hydrogen bond N4-H···O12 2.17 Å | 2.60
- 3: C1-N2-C3-N4 -76°; N2-C3-N4-C5 -69°; C3-N4-C5-C6 144°; O8-C9-C10-N11 0°; C9-C10-N11-H31 -2°; N4 on C5 equatorial; C10 on C9 equatorial | 3.76
- 4: C1-N2-C3-N4 -45°; N2-C3-N4-C5 -71°; C3-N4-C5-C6 143°; O8-C9-C10-N11 -34°; C9-C10-N11-H31 9°; N4 on C5 axial; C10 on C9 axial; hydrogen bond N4-H···O12 2.13 Å | 4.29
- 5: C1-N2-C3-N4 65°; N2-C3-N4-C5 158°; C3-N4-C5-C6 166°; O8-C9-C10-N11 -153°; C9-C10-N11-H31 -175°; N4 on C5 axial; C10 on C9 axial; hydrogen bond N4-H···O12 2.15 Å | 6.70